Computed positions (Å), relaxed molecules. Atoms in no particular order

Positions:
C1 0.156 -0.297 1.115
H2 -0.479 -1.092 1.515
C3 -0.797 0.902 -2.164
O4 -2.018 -0.895 -0.737
H5 2.041 0.623 1.598
N6 -0.538 0.992 1.096
H7 -1.512 0.840 0.857
S8 -0.792 -0.722 -1.471
H9 -1.675 0.944 -2.805
H10 1.144 0.034 3.004
H11 0.108 1.034 -2.750
O12 -0.450 -1.645 -2.514
H13 1.978 -1.110 1.953
H14 -0.859 1.627 -1.358
H15 0.941 -1.719 -0.324
C16 0.555 -0.700 -0.301
C17 1.407 -0.183 1.969
H18 -0.525 1.397 2.022
H19 1.315 -0.029 -0.706

SMILES: C[C@@H](N)CS(C)(=O)=O

Positions:
H1 -2.824 3.001 1.635
H2 2.618 -2.693 -1.282
C3 -1.602 1.443 -1.138
C4 -3.510 3.330 -0.368
H5 1.097 -1.324 -2.478
C6 1.125 -1.227 -1.398
C7 3.162 -2.750 2.815
Cl8 -4.693 4.495 0.114
C9 -2.423 2.067 -2.083
C10 0.211 -0.267 -0.829
C11 2.168 -2.012 0.714
H12 -2.314 1.810 -3.128
O13 4.084 -3.624 3.272
C14 -2.706 2.732 0.596
H15 -0.598 0.298 -2.670
O16 2.536 -2.025 3.549
H17 3.675 -3.509 0.822
H18 1.575 -1.345 1.326
H19 4.099 -3.518 4.231
H20 0.205 -0.138 0.246
C21 1.995 -2.010 -0.718
H22 -1.141 1.340 0.968
H23 -4.008 3.479 -2.446
C24 -0.628 0.456 -1.596
C25 -1.761 1.796 0.209
C26 3.041 -2.810 1.350
C27 -3.377 3.005 -1.710

SMILES: O=C(O)/C=C/C=C\C=C\c1ccc(Cl)cc1